## Isomers of C11H14, calculated (gas phase, 298.15 K, machine-learned potential, ±0.2 kcal/mol)

{"isomer": "C=C/C=C/C=C\\C=C/C1CC1", "relative_enthalpy_kcal_per_mol": 3.0}
{"isomer": "C=C/C=C/C=C/C=C\\C1CC1", "relative_enthalpy_kcal_per_mol": 1.5}
{"isomer": "C=C/C=C/C=C\\C=C\\C1CC1", "relative_enthalpy_kcal_per_mol": 1.4}
{"isomer": "C=C/C=C/C=C/C=C/C1CC1", "relative_enthalpy_kcal_per_mol": 0.0}